A distorted molecule, computed positions (Å) and forces (kJ/mol/Å, ±0.9). Atoms in the order of the SMILES, hydrogens last

**N=C(CCl)C(=O)O**

Energy above the relaxed shape: 14.2 kJ/mol

{"atoms": ["N", "C", "C", "Cl", "C", "O", "O", "H", "H", "H", "H"],
 "positions": [[1.297, -0.756, 0.093], [0.208, -0.114, 0.018], [-0.069, 1.313, 0.395], [1.371, 2.123, 1.03], [-0.991, -0.863, -0.522], [-2.07, -0.345, -0.628], [-0.737, -2.123, -0.858], [2.05, -0.177, 0.466], [-0.417, 1.862, -0.476], [-0.787, 1.348, 1.09], [0.206, -2.271, -0.666]],
 "forces": [[3.0, -3.2, 0.1], [2.6, 0.4, -5.5], [243.3, -12.0, -244.6], [1.8, 1.2, 0.4], [-1.9, -2.7, -0.9], [1.5, 0.7, 0.7], [0.5, 2.3, 0.9], [-0.5, -0.2, -0.2], [5.0, -1.3, -4.3], [-255.2, 15.3, 253.5], [0.0, -0.4, -0.1]]}